Calculated geometry (isolated molecules, Å, at the energy minimum)

27
C13H12OS
H -1.58 -0.83 0.84
H -0.33 2.40 -2.31
H -0.38 1.58 -4.64
C 1.43 1.27 2.08
H 1.69 3.17 3.19
H -0.59 -2.36 2.58
C 0.63 0.16 2.17
S -0.44 0.29 3.52
H 2.17 1.39 1.30
C 1.16 2.23 3.09
H -0.68 -2.45 -3.17
C -0.10 -2.29 1.62
H 1.47 -1.10 0.63
H -0.44 0.83 -0.43
C 0.17 1.83 3.94
C -0.53 -0.49 -4.06
O -0.64 -1.87 -0.72
C -0.60 -1.39 -3.01
C -0.58 -0.91 -1.69
H -0.22 2.36 4.79
H 0.36 -3.20 1.27
H -0.56 -0.86 -5.08
C -0.69 -1.40 0.59
C -0.43 0.88 -3.82
C -0.48 0.45 -1.44
C 0.60 -1.00 1.26
C -0.41 1.34 -2.51

Structure: c1ccc(O[C@H]2C[C@@H]2c2cccs2)cc1